Computed positions (bohr), a relaxed molecule. Atoms in no particular order

atom  x (bohr)  y (bohr)  z (bohr)
C1    -2.903    -3.260    0.481
C2    -0.810    -2.456    5.249
C3    4.134     4.474     -3.628
C4    -2.535    -4.382    4.815
H5    2.778     5.854     -6.662
H6    -1.379    -0.136    -3.099
H7    4.553     5.705     -2.020
H8    -3.708    -3.560    -1.374
C9    -0.133    -0.912    3.250
C10   -0.492    0.296     -1.284
C11   1.468     3.537     -3.311
H12   1.208     0.605     3.507
C13   -1.174    -1.305    0.851
C14   -3.604    -4.823    2.471
O15   -0.169    4.061     -4.823
O16   4.443     5.742     -5.925
H17   5.415     2.858     -3.504
H18   -4.939    -6.347    2.233
N19   1.076     2.128     -1.090
F20   -3.187    -5.878    6.746
H21   -0.036    -2.199    7.120

SMILES: O=C(CO)/N=C/c1ccc(F)cc1